## Electron affinities of radicals, calculated (isolated molecules, 298.15 K, from a machine-learned potential, ±2 kJ/mol)

| radical | anion | electron affinity (kJ/mol) |
| --- | --- | --- |
| CC(C)C(CP(C)C)=N[O] | CC(C)C(CP(C)C)=N[O-] | 161.5 |
| CC(C)C(Cc1ccncc1)=N[O] | CC(C)C(Cc1ccncc1)=N[O-] | 189.2 |
| CC(C)CC(=N[O])N(C)C | CC(C)CC(=N[O-])N(C)C | 140.8 |
| CC(C)CC(CC[O])=NO | CC(C)CC(CC[O-])=NO | 207.7 |
| CC(C)CC(CCO)=N[O] | CC(C)CC(CCO)=N[O-] | 203.1 |
| CC(CCO)=N[O] | CC(CCO)=N[O-] | 199.0 |
| CC(CCl)=N[O] | CC(CCl)=N[O-] | 180.6 |
| CC(CN)=N[O] | CC(CN)=N[O-] | 155.3 |
| CC(CO)=N[O] | CC(CO)=N[O-] | 189.7 |